Calculated bond lengths and angles (gas phase, atoms numbered as in the SMILES, hydrogens last)

**O=C(O)/C=N/C(=O)Cc1ccc(C(F)(F)F)cc1**

| bond | length (Å) |
| --- | --- |
| O1=C2 | 1.198 |
| C2-O3 | 1.334 |
| C2-C4 | 1.503 |
| C4=N5 | 1.268 |
| N5-C6 | 1.419 |
| C6=O7 | 1.202 |
| C6-C8 | 1.513 |
| C8-C9 | 1.509 |
| C9:C10 | 1.396 |
| C10:C11 | 1.386 |
| C11:C12 | 1.393 |
| C12-C13 | 1.501 |
| C13-F14 | 1.338 |
| C13-F15 | 1.341 |
| C13-F16 | 1.334 |
| C12:C17 | 1.388 |
| C17:C18 | 1.391 |
| C18:C9 | 1.392 |
| O3-H19 | 0.970 |
| C4-H20 | 1.088 |
| C8-H21 | 1.089 |
| C8-H22 | 1.087 |
| C10-H23 | 1.082 |
| C11-H24 | 1.080 |
| C17-H25 | 1.080 |
| C18-H26 | 1.082 |

| angle | value (degrees) |
| --- | --- |
| O1-C2-O3 | 123.7 |
| O1-C2-C4 | 121.7 |
| O3-C2-C4 | 114.7 |
| C2-C4-N5 | 118.8 |
| C4-N5-C6 | 119.2 |
| N5-C6-O7 | 121.7 |
| N5-C6-C8 | 113.5 |
| O7-C6-C8 | 124.8 |
| C6-C8-C9 | 109.3 |
| C8-C9-C10 | 119.6 |
| C8-C9-C18 | 121.1 |
| C10-C9-C18 | 119.2 |
| C9-C10-C11 | 120.5 |
| C10-C11-C12 | 119.7 |

**O=C(O)/C=N\C(=O)Cc1ccc(C(F)(F)F)cc1**

| bond | length (Å) |
| --- | --- |
| O1=C2 | 1.201 |
| C2-O3 | 1.339 |
| C2-C4 | 1.503 |
| C4=N5 | 1.263 |
| N5-C6 | 1.413 |
| C6=O7 | 1.203 |
| C6-C8 | 1.519 |
| C8-C9 | 1.503 |
| C9:C10 | 1.394 |
| C10:C11 | 1.388 |
| C11:C12 | 1.391 |
| C12-C13 | 1.499 |
| C13-F14 | 1.341 |
| C13-F15 | 1.339 |
| C13-F16 | 1.337 |
| C12:C17 | 1.390 |
| C17:C18 | 1.389 |
| C18:C9 | 1.394 |
| O3-H19 | 0.966 |
| C4-H20 | 1.084 |
| C8-H21 | 1.092 |
| C8-H22 | 1.088 |
| C10-H23 | 1.081 |
| C11-H24 | 1.080 |
| C17-H25 | 1.080 |
| C18-H26 | 1.082 |

| angle | value (degrees) |
| --- | --- |
| O1-C2-O3 | 124.8 |
| O1-C2-C4 | 124.2 |
| O3-C2-C4 | 110.9 |
| C2-C4-N5 | 122.9 |
| C4-N5-C6 | 123.4 |
| N5-C6-O7 | 120.9 |
| N5-C6-C8 | 115.2 |
| O7-C6-C8 | 123.1 |
| C6-C8-C9 | 115.9 |
| C8-C9-C10 | 120.4 |
| C8-C9-C18 | 120.7 |
| C10-C9-C18 | 118.9 |
| C9-C10-C11 | 120.7 |
| C10-C11-C12 | 119.7 |

**C=C/C=C(/O)C(=O)NC(C)=O**

| bond | length (Å) |
| --- | --- |
| C1=C2 | 1.341 |
| C2-C3 | 1.450 |
| C3=C4 | 1.349 |
| C4-O5 | 1.353 |
| C4-C6 | 1.494 |
| C6=O7 | 1.219 |
| C6-N8 | 1.371 |
| N8-C9 | 1.406 |
| C9-C10 | 1.496 |
| C9=O11 | 1.208 |
| C1-H12 | 1.082 |
| C1-H13 | 1.079 |
| C2-H14 | 1.082 |
| C3-H15 | 1.084 |
| O5-H16 | 0.969 |
| N8-H17 | 1.008 |
| C10-H18 | 1.087 |
| C10-H19 | 1.084 |
| C10-H20 | 1.087 |

| angle | value (degrees) |
| --- | --- |
| C1-C2-C3 | 122.2 |
| C2-C3-C4 | 129.2 |
| C3-C4-O5 | 119.2 |
| C3-C4-C6 | 129.5 |
| O5-C4-C6 | 111.3 |
| C4-C6-O7 | 118.4 |
| C4-C6-N8 | 117.4 |
| O7-C6-N8 | 124.1 |
| C6-N8-C9 | 129.1 |
| N8-C9-C10 | 118.5 |
| N8-C9-O11 | 117.5 |
| C10-C9-O11 | 124.0 |

**C=C/C=C(\O)C(=O)NC(C)=O**

| bond | length (Å) |
| --- | --- |
| C1=C2 | 1.342 |
| C2-C3 | 1.453 |
| C3=C4 | 1.348 |
| C4-O5 | 1.346 |
| C4-C6 | 1.493 |
| C6=O7 | 1.221 |
| C6-N8 | 1.369 |
| N8-C9 | 1.405 |
| C9-C10 | 1.496 |
| C9=O11 | 1.208 |
| C1-H12 | 1.080 |
| C1-H13 | 1.077 |
| C2-H14 | 1.083 |
| C3-H15 | 1.080 |
| O5-H16 | 0.973 |
| N8-H17 | 1.006 |
| C10-H18 | 1.084 |
| C10-H19 | 1.087 |
| C10-H20 | 1.087 |

| angle | value (degrees) |
| --- | --- |
| C1-C2-C3 | 127.2 |
| C2-C3-C4 | 127.3 |
| C3-C4-O5 | 122.7 |
| C3-C4-C6 | 125.9 |
| O5-C4-C6 | 111.4 |
| C4-C6-O7 | 117.8 |
| C4-C6-N8 | 118.1 |
| O7-C6-N8 | 124.1 |
| C6-N8-C9 | 129.5 |
| N8-C9-C10 | 118.7 |
| N8-C9-O11 | 117.4 |
| C10-C9-O11 | 123.9 |